Computed forces (±9 meV/Å), one bond to hydrogen stretched or pressed. Atoms in the order of the SMILES, hydrogens last

molecule                     bond    relaxed length (Å)  length (Å)  force on H, away from its neighbour (meV/Å)  energy above the relaxed shape (meV)
C=Cc1cccnc1N(C)C             C1–H13  1.079               1.188       -2815                                        169
COc1ccc([C@H](CO)C(=O)O)cc1  C1–H15  1.091               1.419       -4338                                        969